Binding of pairs of molecules (calculated, isolated molecules, best geometry found, against the relaxed molecules far apart, ±0.1 kcal/mol)

pair: binding energy (kcal/mol); closest contact
C1=C(C2CC2)C1 with CC(N)=O: 6.5; H···O 2.45 Å